# Computed geometry and vibrations (gas phase, Å, at the energy minimum)

## CC/C(C[N+](=O)[O-])=N\C, C5H10N2O2

19
C5H10N2O2
C 1.663 0.022 0.786
C 0.759 0.788 -0.183
C -0.598 0.139 -0.321
C -0.826 -0.714 -1.547
N 0.261 -1.736 -1.661
O 1.206 -1.480 -2.395
O 0.152 -2.742 -0.979
N -1.589 0.222 0.471
C -1.502 1.036 1.668
H 1.213 -0.033 1.777
H 2.627 0.518 0.874
H 1.837 -0.995 0.442
H 1.232 0.828 -1.164
H 0.637 1.817 0.155
H -0.773 -0.124 -2.458
H -1.763 -1.248 -1.453
H -1.572 0.374 2.530
H -0.595 1.636 1.761
H -2.369 1.693 1.697

Frequencies (harmonic, cm-1): 40, 61, 77, 114, 159, 204, 246, 284, 312, 386, 474, 531, 591, 670, 738, 798, 835, 934, 966, 1005, 1033, 1088, 1123, 1130, 1152, 1212, 1254, 1294, 1338, 1369, 1408, 1423, 1439, 1470, 1488, 1499, 1510, 1513, 1526, 1610, 1721, 3033, 3049, 3063, 3103, 3105, 3110, 3120, 3130, 3132, 3195
Zero-point energy: 98.7 kcal/mol
Entropy at 298.15 K (vibrations below 60 cm^-1 counted as 60): 417.1 J/(mol K)
Rotational constants (GHz): 2.614, 1.124, 0.965

## CC/C(C[Si](C)(C)C)=N/C, C8H19NSi

29
C8H19NSi
C -1.355 3.033 0.980
C -1.132 1.563 1.278
C 0.231 1.039 0.894
C 0.394 -0.453 0.982
Si -0.123 -1.419 -0.562
C 0.934 -0.968 -2.033
C -1.909 -1.077 -0.992
C 0.083 -3.233 -0.166
N 1.130 1.875 0.550
C 2.466 1.383 0.253
H -2.359 3.331 1.280
H -1.235 3.235 -0.083
H -0.633 3.650 1.508
H -1.256 1.370 2.349
H -1.891 0.951 0.787
H -0.233 -0.832 1.796
H 1.425 -0.726 1.216
H 1.976 -1.257 -1.890
H 0.568 -1.482 -2.923
H 0.903 0.104 -2.231
H -2.576 -1.263 -0.150
H -2.219 -1.729 -1.811
H -2.055 -0.047 -1.319
H -0.563 -3.534 0.660
H -0.171 -3.850 -1.030
H 1.112 -3.462 0.114
H 3.057 2.198 -0.157
H 2.472 0.561 -0.463
H 2.959 1.038 1.166

Frequencies (harmonic, cm-1): 24, 49, 63, 112, 131, 156, 169, 170, 202, 214, 216, 220, 226, 232, 263, 287, 355, 437, 512, 588, 623, 677, 680, 690, 704, 709, 767, 787, 810, 832, 865, 877, 880, 980, 1057, 1063, 1077, 1117, 1137, 1155, 1183, 1254, 1288, 1289, 1295, 1299, 1393, 1418, 1432, 1454, 1459, 1461, 1462, 1470, 1472, 1478, 1484, 1495, 1497, 1508, 1521, 1709, 3016, 3018, 3026, 3026, 3026, 3027, 3048, 3067, 3081, 3088, 3106, 3108, 3111, 3111, 3114, 3115, 3122, 3122, 3139
Zero-point energy: 160.0 kcal/mol
Entropy at 298.15 K (vibrations below 60 cm^-1 counted as 60): 505.5 J/(mol K)
Rotational constants (GHz): 1.462, 0.728, 0.598

## CC/C(N)=N\C, C4H10N2

16
C4H10N2
C -0.986 1.501 0.344
C 0.291 0.710 0.633
C 0.654 -0.182 -0.527
N 1.338 0.461 -1.547
N 0.318 -1.401 -0.690
C -0.501 -2.031 0.332
H -0.859 2.116 -0.544
H -1.236 2.150 1.182
H -1.826 0.831 0.170
H 0.166 0.106 1.529
H 1.112 1.403 0.824
H 2.000 1.161 -1.261
H 1.689 -0.173 -2.246
H 0.047 -2.159 1.269
H -0.791 -3.019 -0.016
H -1.415 -1.472 0.549

Frequencies (harmonic, cm-1): 57, 91, 208, 232, 262, 315, 394, 454, 558, 606, 707, 795, 802, 989, 1035, 1074, 1087, 1115, 1141, 1231, 1283, 1336, 1396, 1417, 1444, 1491, 1505, 1506, 1520, 1524, 1634, 1730, 3004, 3047, 3049, 3063, 3106, 3122, 3125, 3134, 3564, 3683
Zero-point energy: 89.8 kcal/mol
Entropy at 298.15 K (vibrations below 60 cm^-1 counted as 60): 356.6 J/(mol K)
Rotational constants (GHz): 4.198, 3.204, 2.063